A distorted molecule: calculated positions (pm), displacements from the relaxed shape (pm), forces (nN, ±0.014) and work on the way back, half of force times distance (zJ); atoms in the order of the SMILES, hydrogens last

## C#CCCC(O)(O)C1CC1

22
positions, displacements, forces, work
C -51.2 -101.3 345.0 2.0 -5.0 -2.6 2.629 2.592 8.508 15
C -85.2 -122.2 235.9 2.7 10.9 -2.2 -3.210 -4.296 -9.296 18
C -126.9 -177.6 101.3 1.7 -2.3 -2.7 1.173 -0.174 1.909 1
C -111.5 -74.5 -3.0 2.2 -8.1 -0.3 -0.696 7.294 3.980 31
C 27.8 -23.2 -27.8 -2.2 -1.2 0.8 -0.269 3.656 -2.622 3
O 84.7 58.8 71.7 1.4 6.0 -5.9 -1.771 -3.930 6.589 32
O 100.4 -135.4 -54.9 -4.0 5.5 -7.0 0.291 -3.018 0.603 11
C 31.0 66.3 -156.3 -6.6 2.0 -4.1 2.895 1.917 4.091 16
C 155.5 160.9 -167.2 5.4 -1.6 1.7 -6.595 -0.093 -5.740 23
C 8.3 214.7 -149.7 -1.6 3.4 -5.1 4.425 -4.976 2.915 19
H -22.7 -69.3 443.4 0.9 -4.2 -1.3 -0.134 -0.333 -0.611 -1
H -68.1 -267.3 72.9 1.4 -5.2 -2.2 -0.427 0.822 0.846 3
H -231.7 -202.5 99.7 1.2 4.0 -8.5 -0.528 -0.573 0.873 5
H -150.2 -104.7 -91.2 3.6 1.0 4.9 -1.802 -1.931 -4.628 16
H -175.8 21.2 26.2 -4.3 -0.6 1.8 1.918 -2.962 -0.793 4
H 62.7 10.6 169.1 -0.6 3.8 9.2 1.365 2.974 -6.037 23
H 190.6 -113.8 -71.1 -3.4 -0.1 -1.5 1.489 0.736 -0.350 2
H 4.1 11.4 -238.8 -0.6 -1.1 2.5 -0.857 -1.566 -3.183 3
H 190.8 176.4 -272.0 -1.1 2.2 -4.4 0.135 -0.422 2.099 5
H 216.0 168.6 -85.6 -3.4 -3.8 1.2 2.556 0.403 2.827 3
H -44.9 258.9 -222.5 -1.5 2.2 4.3 -2.150 2.480 -4.129 5
H -14.9 240.4 -51.5 -4.3 -11.4 -4.7 -0.435 1.400 2.151 12

Sum of the work: 249 zJ. Energy above the relaxed shape: 261 zJ